# Acidities, calculated (gas phase, 298.15 K, from a machine-learned potential, ±0.019 eV)

## Nc1csc(Cl)n1

ion formed: atom; deprotonation enthalpy (eV)
[NH-]c1csc(Cl)n1: N; 15.649

## CC(=O)C=C(O)Br

CC(=O)C=C([O-])Br: O; 13.786

## CC(=O)OC(O)S

CC(=O)OC(O)[S-]: S; 14.606
CC(=O)OC([O-])S: O; 14.768
[CH2-]C(=O)OC(O)S: C; 15.399

## OB(O)CCCF

[O-]B(O)CCCF: O; 15.327

## C=CCNC=CC#N

C=CC[N-]C=CC#N: N; 15.007

## c1n[nH]c2c1CCC2

c1n[n-]c2c1CCC2: N; 15.391

## CC(=O)COC(=O)CO

CC(=O)[CH-]OC(=O)CO: C; 15.188
[CH2-]C(=O)COC(=O)CO: C; 15.453
CC(=O)COC(=O)[CH-]O: C; 15.653
CC(=O)COC(=O)C[O-]: O; 15.680

## OBCCl

[O-]BCCl: O; 15.238